Proton affinities (calculated, gas phase, 298.15 K, ±0.02 eV)

**O=C(C1CCC1)C1CO1**

ion formed: atom; proton affinity (eV)
[OH+]=C(C1CCC1)C1CO1: O; 8.791
O=C(C1CCC1)C1C[OH+]1: O; 8.450

**O=C(C1CO1)C(F)(F)F**

O=C(C1C[OH+]1)C(F)(F)F: O; 7.682
[OH+]=C(C1CO1)C(F)(F)F: O; 7.625

**O=C(C1CO1)C1CO1**

[OH+]=C(C1CO1)C1CO1: O; 8.506
O=C(C1CO1)C1C[OH+]1: O; 8.312

**O=C(C1CO1)[N+](=O)[O-]**

O=C(C1C[OH+]1)[N+](=O)[O-]: O; 7.408
O=[N+]([O-])C(=[OH+])C1CO1: O; 7.220